Bond strengths (computed, gas phase, 298.15 K, ±0.6 kcal/mol)

COC(=O)C1CC(C2CC2)CCC1=O:

{"bond": "C-C", "radicals_formed": "CO[C]=O + O=C1[CH]CC(C2CC2)CC1", "bond_dissociation_enthalpy_kcal_per_mol": 83.5}
{"bond": "C-O", "radicals_formed": "methyl radical, [CH3] + [O]C(=O)C1CC(C2CC2)CCC1=O", "bond_dissociation_enthalpy_kcal_per_mol": 88.5}
{"bond": "C-H", "radicals_formed": "COC(=O)[C]1CC(C2CC2)CCC1=O + hydrogen atom, [H]", "bond_dissociation_enthalpy_kcal_per_mol": 91.8}
{"bond": "C-H", "radicals_formed": "COC(=O)C1CC(C2CC2)C[CH]C1=O + hydrogen atom, [H]", "bond_dissociation_enthalpy_kcal_per_mol": 91.8}
{"bond": "C-H", "radicals_formed": "COC(=O)C1C[C](C2CC2)CCC1=O + hydrogen atom, [H]", "bond_dissociation_enthalpy_kcal_per_mol": 96.3}
{"bond": "C-C", "radicals_formed": "COC(=O)C1C[CH]CCC1=O + [CH]1CC1", "bond_dissociation_enthalpy_kcal_per_mol": 98.6}
{"bond": "C-H", "radicals_formed": "COC(=O)C1CC(C2CC2)[CH]CC1=O + hydrogen atom, [H]", "bond_dissociation_enthalpy_kcal_per_mol": 99.3}
{"bond": "C-H", "radicals_formed": "COC(=O)C1[CH]C(C2CC2)CCC1=O + hydrogen atom, [H]", "bond_dissociation_enthalpy_kcal_per_mol": 99.3}
{"bond": "C-H", "radicals_formed": "[CH2]OC(=O)C1CC(C2CC2)CCC1=O + hydrogen atom, [H]", "bond_dissociation_enthalpy_kcal_per_mol": 99.8}
{"bond": "C-O", "radicals_formed": "methoxy radical, C[O] + O=[C]C1CC(C2CC2)CCC1=O", "bond_dissociation_enthalpy_kcal_per_mol": 100.0}
{"bond": "C-H", "radicals_formed": "COC(=O)C1CC([C]2CC2)CCC1=O + hydrogen atom, [H]", "bond_dissociation_enthalpy_kcal_per_mol": 106.2}
{"bond": "C-H", "radicals_formed": "COC(=O)C1CC(C2[CH]C2)CCC1=O + hydrogen atom, [H]", "bond_dissociation_enthalpy_kcal_per_mol": 109.0}

COC(=O)C1CC(N)CCC1=O:

{"bond": "C-C", "radicals_formed": "CO[C]=O + NC1C[CH]C(=O)CC1", "bond_dissociation_enthalpy_kcal_per_mol": 84.0}
{"bond": "C-N", "radicals_formed": "COC(=O)C1C[CH]CCC1=O + amino radical, [NH2]", "bond_dissociation_enthalpy_kcal_per_mol": 87.3}
{"bond": "C-O", "radicals_formed": "methyl radical, [CH3] + NC1CCC(=O)C(C([O])=O)C1", "bond_dissociation_enthalpy_kcal_per_mol": 88.7}
{"bond": "C-H", "radicals_formed": "COC(=O)C1C[C](N)CCC1=O + hydrogen atom, [H]", "bond_dissociation_enthalpy_kcal_per_mol": 92.1}
{"bond": "C-H", "radicals_formed": "COC(=O)C1CC(N)C[CH]C1=O + hydrogen atom, [H]", "bond_dissociation_enthalpy_kcal_per_mol": 92.5}
{"bond": "C-H", "radicals_formed": "COC(=O)[C]1CC(N)CCC1=O + hydrogen atom, [H]", "bond_dissociation_enthalpy_kcal_per_mol": 92.8}
{"bond": "C-H", "radicals_formed": "COC(=O)C1CC(N)[CH]CC1=O + hydrogen atom, [H]", "bond_dissociation_enthalpy_kcal_per_mol": 99.7}
{"bond": "C-H", "radicals_formed": "[CH2]OC(=O)C1CC(N)CCC1=O + hydrogen atom, [H]", "bond_dissociation_enthalpy_kcal_per_mol": 99.8}
{"bond": "C-H", "radicals_formed": "COC(=O)C1[CH]C(N)CCC1=O + hydrogen atom, [H]", "bond_dissociation_enthalpy_kcal_per_mol": 100.5}
{"bond": "C-O", "radicals_formed": "methoxy radical, C[O] + NC1CCC(=O)C([C]=O)C1", "bond_dissociation_enthalpy_kcal_per_mol": 100.8}
{"bond": "N-H", "radicals_formed": "COC(=O)C1CC([NH])CCC1=O + hydrogen atom, [H]", "bond_dissociation_enthalpy_kcal_per_mol": 101.3}